Calculated acidities of CCc1cncc(C(=O)O)c1 (gas phase, 298.15 K, ±2 kJ/mol)

| ion formed | atom | deprotonation enthalpy (kJ/mol) |
| --- | --- | --- |
| CCc1cncc(C(=O)[O-])c1 | O | 1407 |